# Enthalpies of homolysis (calculated, isolated molecules, 298.15 K, ±1.8 kJ/mol)

## COBCS(C)(=O)=O

bond: radicals formed; enthalpy of homolysis (kJ/mol)
C-O: methyl radical ([CH3]) + CS(=O)(=O)CB[O]; 343
B-O: methoxy radical (C[O]) + [BH]CS(C)(=O)=O; 594
C-B: [BH]OC + [CH2]S(C)(=O)=O; 453
C-S: [CH2]BOC + C[S](=O)=O; 283
C-S: COBC[S](=O)=O + methyl radical ([CH3]); 299
C-H: [CH2]OBCS(C)(=O)=O + hydrogen atom ([H]); 414
B-H: CO[B]CS(C)(=O)=O + hydrogen atom ([H]); 439
C-H: COB[CH]S(C)(=O)=O + hydrogen atom ([H]); 408
C-H: [CH2]S(=O)(=O)CBOC + hydrogen atom ([H]); 437

## Nc1nnc[nH]1

C-N: amino radical ([NH2]) + [c]1nnc[nH]1; 468
N-H: [NH]c1nnc[nH]1 + hydrogen atom ([H]); 369
C-H: Nc1nn[c][nH]1 + hydrogen atom ([H]); 493
N-H: NC1=NN=C[N]1 + hydrogen atom ([H]); 357